# Computed reaction enthalpies from bond strengths (gas phase, 298.15 K, bond dissociation enthalpies in kJ/mol, from a machine-learned potential, ±2 kJ/mol)

C1CC(C[SiH2]C2CCC2)C1 + hydrogen sulfide, S -> mercaptocyclobutane, SC1CCC1 + [SiH3]CC1CCC1: ΔH 35 kJ/mol
  broken: C-Si in C1CC(C[SiH2]C2CCC2)C1 361, S-H in hydrogen sulfide, S 380
  formed: C-S in mercaptocyclobutane, SC1CCC1 320, Si-H in [SiH3]CC1CCC1 386

NC(Cc1ccccc1)C(=O)OCC1CC1 + hydrogen sulfide, S -> NC(Cc1ccccc1)C(=O)OCS + cyclopropane, C1CC1: ΔH 32 kJ/mol
  broken: C-C in NC(Cc1ccccc1)C(=O)OCC1CC1 420, S-H in hydrogen sulfide, S 380
  formed: C-S in NC(Cc1ccccc1)C(=O)OCS 313, C-H in cyclopropane, C1CC1 455